Calculated reaction enthalpies from bond strengths (isolated molecules, 298.15 K, bond dissociation enthalpies in kcal/mol, machine-learned potential, ±0.5 kcal/mol):

CC(C)(N)CS + OO (hydrogen peroxide) → CO (methanol) + CC(N)(O)CS: ΔH -55.3 kcal/mol
  broken: C-C in CC(C)(N)CS 81.0, O-O in OO (hydrogen peroxide) 50.1
  formed: C-O in CO (methanol) 91.8, C-O in CC(N)(O)CS 94.6

CC(C)(N)CS(C)(=O)=O + ClCl (chlorine) → CC(C)(Cl)CS(C)(=O)=O + NCl: ΔH 0.5 kcal/mol
  broken: C-N in CC(C)(N)CS(C)(=O)=O 84.2, Cl-Cl in ClCl (chlorine) 57.8
  formed: C-Cl in CC(C)(Cl)CS(C)(=O)=O 80.2, N-Cl in NCl 61.3

CC(C)(N)C[N+](=O)[O-] + OO (hydrogen peroxide) → CC(N)(O)C[N+](=O)[O-] + CO (methanol): ΔH -53.9 kcal/mol
  broken: C-C in CC(C)(N)C[N+](=O)[O-] 80.6, O-O in OO (hydrogen peroxide) 50.1
  formed: C-O in CC(N)(O)C[N+](=O)[O-] 92.8, C-O in CO (methanol) 91.8